Tautomers (calculated, gas phase, 298.15 K, ±0.6 kcal/mol)

tautomer A: tautomer B, ΔH (A to B) (kcal/mol), ΔG (A to B) (kcal/mol), B at equilibrium (%)
CCNC(=O)c1cccc(CO)c1: CCN=C(O)c1cccc(CO)c1, 13.7, 13.8, <1
CCNC(=O)c1cccc(Cl)c1: CCN=C(O)c1cccc(Cl)c1, 13.4, 13.5, <1